## Isomers of C12H10F3NO2 (calculated, gas phase, 298.15 K, from a machine-learned potential, ±0.3 kcal/mol)

isomer: enthalpy above the lowest of these (kcal/mol)
C=C/C=C(\OC(F)(F)F)C(=O)c1ccc(N)cc1: 0.0
C=C/C=C(/OC(F)(F)F)C(=O)c1ccc(N)cc1: 1.3